## Computed bonds broken and formed (gas phase, 298.15 K, bond dissociation enthalpies in kcal/mol, from a machine-learned potential, ±0.6 kcal/mol)

CSCC(N=O)c1ccccc1 + ClCl (chlorine) → CSCC(N=O)c1cccc(Cl)c1 + Cl (hydrogen chloride): ΔH -28.7 kcal/mol
  broken: C-H in CSCC(N=O)c1ccccc1 112.8, Cl-Cl in ClCl (chlorine) 57.8
  formed: C-Cl in CSCC(N=O)c1cccc(Cl)c1 96.3, H-Cl in Cl (hydrogen chloride) 103.0

CSCCN=O + [H][H] (hydrogen) → CCN=O + CS (methanethiol): ΔH -12.2 kcal/mol
  broken: C-S in CSCCN=O 70.9, H-H in [H][H] (hydrogen) 104.1
  formed: C-H in CCN=O 101.1, S-H in CS (methanethiol) 86.1

C[Si](C)(C)C(CC1CC1)N=O + ClCl (chlorine) → Cl (hydrogen chloride) + C[Si](C)(C)C(CC1(Cl)CC1)N=O: ΔH -30.6 kcal/mol
  broken: H-C in C[Si](C)(C)C(CC1CC1)N=O 106.1, Cl-Cl in ClCl (chlorine) 57.8
  formed: H-Cl in Cl (hydrogen chloride) 103.0, C-Cl in C[Si](C)(C)C(CC1(Cl)CC1)N=O 91.5

C[Si](C)(C)CCN=O + O (water) → O=NCO + C[Si](C)(C)C: ΔH 7.2 kcal/mol
  broken: C-C in C[Si](C)(C)CCN=O 58.5, O-H in O (water) 118.6
  formed: C-O in O=NCO 68.5, C-H in C[Si](C)(C)C 101.4

N#CC(Cc1ccc(Cl)cc1)N=O + Cl (hydrogen chloride) → N#CC(Cc1ccc(Cl)cc1Cl)N=O + [H][H] (hydrogen): ΔH 15.4 kcal/mol
  broken: C-H in N#CC(Cc1ccc(Cl)cc1)N=O 113.1, Cl-H in Cl (hydrogen chloride) 103.0
  formed: C-Cl in N#CC(Cc1ccc(Cl)cc1Cl)N=O 96.6, H-H in [H][H] (hydrogen) 104.1